Calculated positions (Å) and forces (kJ/mol/Å, ±0.9), a distorted molecule. Atoms in the order of the SMILES, hydrogens last

## CSCC=C=C[Si](C)(C)C

Energy above the relaxed shape: 56.6 kJ/mol

atom x y z Fx Fy Fz
C1 -1.477 -0.603 -3.917 102.0 -85.5 303.3
S2 -1.808 -2.334 -3.276 -3.3 77.8 -173.4
C3 -1.498 -2.087 -1.573 -95.1 38.8 161.1
C4 -0.089 -1.794 -1.229 163.0 72.3 16.3
C5 0.337 -0.603 -0.818 -3.3 60.6 24.3
C6 0.701 0.591 -0.332 -32.4 -143.3 -49.6
Si7 0.760 0.908 1.515 27.6 -35.6 -53.5
C8 2.527 1.296 1.964 56.2 -154.4 248.3
C9 0.166 -0.628 2.365 23.9 133.8 259.3
C10 -0.329 2.363 1.856 126.6 18.4 150.3
H11 -1.571 -0.622 -4.944 -33.8 0.2 -200.4
H12 -2.143 0.089 -3.418 -33.6 5.7 -17.9
H13 -0.447 -0.314 -3.622 -50.5 -28.2 -29.9
H14 -2.193 -1.307 -1.168 64.2 -42.8 -28.1
H15 -1.798 -3.017 -1.074 -0.4 3.3 -19.2
H16 0.685 -2.567 -1.426 -69.0 46.2 15.9
H17 0.997 1.359 -1.044 -4.9 -4.2 -1.7
H18 2.920 2.113 1.435 46.2 114.1 -76.1
H19 3.220 0.416 1.780 -84.3 88.6 17.6
H20 2.633 1.552 3.099 -23.9 -43.2 -181.8
H21 0.223 -0.434 3.519 -22.3 -30.6 -186.0
H22 0.761 -1.487 2.198 62.3 -81.8 -35.9
H23 -0.850 -0.844 2.120 -74.2 -19.4 -13.8
H24 -1.332 2.170 1.630 -148.5 -26.2 -52.2
H25 -0.297 2.597 2.946 7.8 2.1 -67.3
H26 0.024 3.217 1.299 0.0 33.3 -9.5